## Enthalpies of homolysis (computed, isolated molecules, 298.15 K, from a machine-learned potential, ±3 kJ/mol)

### NC(=O)COC(=O)c1cccc(C(F)(F)F)c1

bond: radicals formed, enthalpy of homolysis (kJ/mol)
- C-N: [NH2] + O=[C]COC(=O)c1cccc(C(F)(F)F)c1, 417
- C-C: N[C]=O + [CH2]OC(=O)c1cccc(C(F)(F)F)c1, 356
- C-O: [CH2]C(N)=O + [O]C(=O)c1cccc(C(F)(F)F)c1, 356
- C-O: NC(=O)C[O] + O=[C]c1cccc(C(F)(F)F)c1, 411
- C-C: NC(=O)CO[C]=O + FC(F)(F)c1c[c]ccc1, 450
- C-C: NC(=O)COC(=O)c1c[c]ccc1 + F[C](F)F, 460
- C-F: NC(=O)COC(=O)c1cccc([C](F)F)c1 + [F], 498
- N-H: [NH]C(=O)COC(=O)c1cccc(C(F)(F)F)c1 + [H], 473
- C-H: NC(=O)[CH]OC(=O)c1cccc(C(F)(F)F)c1 + [H], 388
- C-H: NC(=O)COC(=O)c1[c]ccc(C(F)(F)F)c1 + [H], 475
- C-H: NC(=O)COC(=O)c1c[c]cc(C(F)(F)F)c1 + [H], 476
- C-H: NC(=O)COC(=O)c1cc[c]c(C(F)(F)F)c1 + [H], 479
- C-H: NC(=O)COC(=O)c1[c]c(C(F)(F)F)ccc1 + [H], 478

### NC(=O)COC(=O)c1cccc(C2CC2)c1

- C-N: [NH2] + O=[C]COC(=O)c1cccc(C2CC2)c1, 418
- C-C: N[C]=O + [CH2]OC(=O)c1cccc(C2CC2)c1, 357
- C-O: [CH2]C(N)=O + [O]C(=O)c1cccc(C2CC2)c1, 353
- C-O: NC(=O)C[O] + O=[C]c1cccc(C2CC2)c1, 410
- C-C: NC(=O)CO[C]=O + [c]1cccc(C2CC2)c1, 453
- C-C: NC(=O)COC(=O)c1c[c]ccc1 + [CH]1CC1, 475
- N-H: [NH]C(=O)COC(=O)c1cccc(C2CC2)c1 + [H], 478
- C-H: NC(=O)[CH]OC(=O)c1cccc(C2CC2)c1 + [H], 392
- C-H: NC(=O)COC(=O)c1[c]ccc(C2CC2)c1 + [H], 478
- C-H: NC(=O)COC(=O)c1c[c]cc(C2CC2)c1 + [H], 473
- C-H: NC(=O)COC(=O)c1cc[c]c(C2CC2)c1 + [H], 470
- C-H: NC(=O)COC(=O)c1cccc([C]2CC2)c1 + [H], 411
- C-H: NC(=O)COC(=O)c1cccc(C2[CH]C2)c1 + [H], 453
- C-H: NC(=O)COC(=O)c1[c]c(C2CC2)ccc1 + [H], 477

### NC(=O)COC(=O)c1cccc(C=O)c1

- C-N: [NH2] + O=[C]COC(=O)c1cccc(C=O)c1, 419
- C-C: N[C]=O + [CH2]OC(=O)c1cccc(C=O)c1, 358
- C-O: [CH2]C(N)=O + [O]C(=O)c1cccc(C=O)c1, 357
- C-O: NC(=O)C[O] + O=[C]c1cccc(C=O)c1, 413
- C-C: NC(=O)CO[C]=O + O=Cc1c[c]ccc1, 451
- C-C: NC(=O)COC(=O)c1c[c]ccc1 + [CH]=O, 415
- N-H: [NH]C(=O)COC(=O)c1cccc(C=O)c1 + [H], 474
- C-H: NC(=O)[CH]OC(=O)c1cccc(C=O)c1 + [H], 389
- C-H: NC(=O)COC(=O)c1[c]ccc(C=O)c1 + [H], 475
- C-H: NC(=O)COC(=O)c1c[c]cc(C=O)c1 + [H], 476
- C-H: NC(=O)COC(=O)c1cc[c]c(C=O)c1 + [H], 476
- C-H: NC(=O)COC(=O)c1cccc([C]=O)c1 + [H], 382
- C-H: NC(=O)COC(=O)c1[c]c(C=O)ccc1 + [H], 481

### NC(=O)COC(=O)c1cccc(CO)c1

- C-N: [NH2] + O=[C]COC(=O)c1cccc(CO)c1, 418
- C-C: N[C]=O + [CH2]OC(=O)c1cccc(CO)c1, 358
- C-O: [CH2]C(N)=O + [O]C(=O)c1cccc(CO)c1, 355
- C-O: NC(=O)C[O] + O=[C]c1cccc(CO)c1, 411
- C-C: NC(=O)CO[C]=O + OCc1c[c]ccc1, 452
- C-C: NC(=O)COC(=O)c1c[c]ccc1 + [CH2]O, 417
- C-O: [CH2]c1cccc(C(=O)OCC(N)=O)c1 + [OH], 342
- N-H: [NH]C(=O)COC(=O)c1cccc(CO)c1 + [H], 477
- C-H: NC(=O)[CH]OC(=O)c1cccc(CO)c1 + [H], 388
- C-H: NC(=O)COC(=O)c1[c]ccc(CO)c1 + [H], 474
- C-H: NC(=O)COC(=O)c1c[c]cc(CO)c1 + [H], 473
- C-H: NC(=O)COC(=O)c1cc[c]c(CO)c1 + [H], 472
- C-H: NC(=O)COC(=O)c1cccc([CH]O)c1 + [H], 348
- O-H: NC(=O)COC(=O)c1cccc(C[O])c1 + [H], 440
- C-H: NC(=O)COC(=O)c1[c]c(CO)ccc1 + [H], 475

### NC(=O)COC(=O)c1cccc(Cl)c1

- C-N: [NH2] + O=[C]COC(=O)c1cccc(Cl)c1, 417
- C-C: N[C]=O + [CH2]OC(=O)c1cccc(Cl)c1, 356
- C-O: [CH2]C(N)=O + [O]C(=O)c1cccc(Cl)c1, 355
- C-O: NC(=O)C[O] + O=[C]c1cccc(Cl)c1, 411
- C-C: NC(=O)CO[C]=O + Clc1c[c]ccc1, 449
- C-Cl: NC(=O)COC(=O)c1c[c]ccc1 + [Cl], 404
- N-H: [NH]C(=O)COC(=O)c1cccc(Cl)c1 + [H], 472
- C-H: NC(=O)[CH]OC(=O)c1cccc(Cl)c1 + [H], 388
- C-H: NC(=O)COC(=O)c1[c]ccc(Cl)c1 + [H], 479
- C-H: NC(=O)COC(=O)c1c[c]cc(Cl)c1 + [H], 474
- C-H: NC(=O)COC(=O)c1cc[c]c(Cl)c1 + [H], 480
- C-H: NC(=O)COC(=O)c1[c]c(Cl)ccc1 + [H], 479

### NC(=O)COC(=O)c1cccc(F)c1

- C-N: [NH2] + O=[C]COC(=O)c1cccc(F)c1, 417
- C-C: N[C]=O + [CH2]OC(=O)c1cccc(F)c1, 356
- C-O: [CH2]C(N)=O + [O]C(=O)c1cccc(F)c1, 355
- C-O: NC(=O)C[O] + O=[C]c1cccc(F)c1, 411
- C-C: NC(=O)CO[C]=O + Fc1c[c]ccc1, 450
- C-F: NC(=O)COC(=O)c1c[c]ccc1 + [F], 528
- N-H: [NH]C(=O)COC(=O)c1cccc(F)c1 + [H], 473
- C-H: NC(=O)[CH]OC(=O)c1cccc(F)c1 + [H], 388
- C-H: NC(=O)COC(=O)c1[c]ccc(F)c1 + [H], 476
- C-H: NC(=O)COC(=O)c1c[c]cc(F)c1 + [H], 475
- C-H: NC(=O)COC(=O)c1cc[c]c(F)c1 + [H], 483
- C-H: NC(=O)COC(=O)c1[c]c(F)ccc1 + [H], 483

### NC(=O)COC(=O)c1cccc([N+](=O)[O-])c1

- C-N: [NH2] + O=[C]COC(=O)c1cccc([N+](=O)[O-])c1, 418
- C-C: N[C]=O + [CH2]OC(=O)c1cccc([N+](=O)[O-])c1, 357
- C-O: [CH2]C(N)=O + [O]C(=O)c1cccc([N+](=O)[O-])c1, 359
- C-O: NC(=O)C[O] + O=[C]c1cccc([N+](=O)[O-])c1, 414
- C-C: NC(=O)CO[C]=O + O=[N+]([O-])c1c[c]ccc1, 450
- N-H: [NH]C(=O)COC(=O)c1cccc([N+](=O)[O-])c1 + [H], 474
- C-H: NC(=O)[CH]OC(=O)c1cccc([N+](=O)[O-])c1 + [H], 390
- C-H: NC(=O)COC(=O)c1[c]ccc([N+](=O)[O-])c1 + [H], 479
- C-H: NC(=O)COC(=O)c1c[c]cc([N+](=O)[O-])c1 + [H], 477
- C-H: NC(=O)COC(=O)c1cc[c]c([N+](=O)[O-])c1 + [H], 485
- C-H: NC(=O)COC(=O)c1[c]c([N+](=O)[O-])ccc1 + [H], 484
- C-N: NC(=O)COC(=O)c1c[c]ccc1 + O=[N+][O-], 305

### NC(=O)COC(=O)c1ccccc1

- C-N: [NH2] + O=[C]COC(=O)c1ccccc1, 418
- C-C: N[C]=O + [CH2]OC(=O)c1ccccc1, 357
- C-O: [CH2]C(N)=O + [O]C(=O)c1ccccc1, 354
- C-O: NC(=O)C[O] + O=[C]c1ccccc1, 410
- C-C: NC(=O)CO[C]=O + [c]1ccccc1, 452
- N-H: [NH]C(=O)COC(=O)c1ccccc1 + [H], 473
- C-H: NC(=O)[CH]OC(=O)c1ccccc1 + [H], 388
- C-H: NC(=O)COC(=O)c1[c]cccc1 + [H], 472
- C-H: NC(=O)COC(=O)c1c[c]ccc1 + [H], 473
- C-H: NC(=O)COC(=O)c1cc[c]cc1 + [H], 472